# Conformers, computed (isolated molecules, atoms numbered as in the SMILES, hydrogens last, from a machine-learned potential, ±0.1 kcal/mol)

## CS(=O)(=O)[C@@]1(F)CCN[C@@H]([C@H](O)c2ccccc2)C1

conformer	shape	energy above the lowest (kcal/mol)
1	C1-S2-C5-F6 51°; N9-C10-C11-O12 -55°; C10-C11-O12-H30 36°; C10-C11-C13-C14 77°; S2 on C5 equatorial; F6 on C5 axial; C11 on C10 equatorial; hydrogen bond O12-H···N9 2.16 Å	0.00
2	C1-S2-C5-F6 -51°; N9-C10-C11-O12 -54°; C10-C11-O12-H30 35°; C10-C11-C13-C14 79°; S2 on C5 equatorial; F6 on C5 axial; C11 on C10 equatorial; hydrogen bond O12-H···N9 2.13 Å	0.74
3	C1-S2-C5-F6 -51°; N9-C10-C11-O12 -174°; C10-C11-O12-H30 179°; C10-C11-C13-C14 88°; S2 on C5 equatorial; F6 on C5 axial; C11 on C10 equatorial	2.04

## CS(=O)(=O)[C@@]1(F)CCN[C@H]([C@@H](O)c2ccccc2)C1

conformer	shape	energy above the lowest (kcal/mol)
1	C1-S2-C5-F6 53°; N9-C10-C11-O12 54°; C10-C11-O12-H30 -37°; C10-C11-C13-C14 -77°; S2 on C5 equatorial; F6 on C5 axial; C11 on C10 axial; hydrogen bond O12-H···N9 2.12 Å	0.00
2	C1-S2-C5-F6 -52°; N9-C10-C11-O12 49°; C10-C11-O12-H30 -33°; C10-C11-C13-C14 97°; S2 on C5 equatorial; F6 on C5 axial; C11 on C10 axial; hydrogen bond O12-H···N9 2.06 Å	0.70
3	C1-S2-C5-F6 -53°; N9-C10-C11-O12 53°; C10-C11-O12-H30 173°; C10-C11-C13-C14 -75°; S2 on C5 equatorial; F6 on C5 axial; C11 on C10 axial	0.97
4	C1-S2-C5-F6 47°; N9-C10-C11-O12 -54°; C10-C11-O12-H30 41°; C10-C11-C13-C14 -114°; hydrogen bond O12-H···N9 2.15 Å	3.26
5	C1-S2-C5-F6 -57°; N9-C10-C11-O12 -55°; C10-C11-O12-H30 41°; C10-C11-C13-C14 65°; hydrogen bond O12-H···N9 2.15 Å	3.63

## CS(=O)(=O)[C@@]1(F)CCN[C@H]([C@H](O)c2ccccc2)C1

conformer	shape	energy above the lowest (kcal/mol)
1	C1-S2-C5-F6 49°; N9-C10-C11-O12 -63°; C10-C11-O12-H30 168°; C10-C11-C13-C14 103°; S2 on C5 axial; F6 on C5 equatorial; C11 on C10 equatorial	0.00
2	C1-S2-C5-F6 50°; N9-C10-C11-O12 -178°; C10-C11-O12-H30 -170°; C10-C11-C13-C14 -107°; S2 on C5 axial; F6 on C5 equatorial; C11 on C10 equatorial	0.04
3	C1-S2-C5-F6 47°; N9-C10-C11-O12 57°; C10-C11-O12-H30 -32°; C10-C11-C13-C14 90°; S2 on C5 axial; F6 on C5 equatorial; C11 on C10 equatorial; hydrogen bond O12-H···N9 2.18 Å	0.53
4	C1-S2-C5-F6 -48°; N9-C10-C11-O12 -177°; C10-C11-O12-H30 -173°; C10-C11-C13-C14 73°; S2 on C5 axial; F6 on C5 equatorial; C11 on C10 equatorial	0.97